## Reaction enthalpies from bond strengths, calculated (gas phase, 298.15 K, bond dissociation enthalpies in kJ/mol, ±2 kJ/mol)

CS(=O)CC(S)CC=O + F (hydrogen fluoride) → CS(=O)CF + O=CCCS
Broken: C-C in CS(=O)CC(S)CC=O 352, F-H in F (hydrogen fluoride) 570
Formed: C-F in CS(=O)CF 451, C-H in O=CCCS 395
ΔH = 922 - 846 = 76 kJ/mol

C=Cc1c[nH]c2cc(N)ccc12 + N (ammonia) → Nc1ccc2c(N)c[nH]c2c1 + C=C (ethylene)
Broken: C-C in C=Cc1c[nH]c2cc(N)ccc12 517, N-H in N (ammonia) 449
Formed: C-N in Nc1ccc2c(N)c[nH]c2c1 445, C-H in C=C (ethylene) 462
ΔH = 966 - 907 = 59 kJ/mol